Calculated bond dissociation enthalpies (gas phase, 298.15 K, ±0.02 eV)

**Nc1cc([N+](=O)[O-])on1**

bond: radicals formed, bond dissociation enthalpy (eV)
C-N: [NH2] + O=[N+]([O-])c1c[c]no1, 4.854
N-H: [NH]c1cc([N+](=O)[O-])on1 + [H], 4.198
C-H: Nc1[c]c([N+](=O)[O-])on1 + [H], 5.327
C-N: Nc1c[c]on1 + O=[N+][O-], 3.035

**N#CC1CCCC1N**

C-C: [C]#N + NC1[CH]CCC1, 5.181
C-N: N#CC1[CH]CCC1 + [NH2], 3.715
C-H: N#C[C]1CCCC1N + [H], 3.858
C-H: N#CC1[CH]CCC1N + [H], 4.253
C-H: N#CC1C[CH]CC1N + [H], 4.206
C-H: N#CC1CC[CH]C1N + [H], 4.253
C-H: N#CC1CCC[C]1N + [H], 3.960
N-H: N#CC1CCCC1[NH] + [H], 4.376

**CC(=O)Nc1cscn1**

C-C: [CH3] + O=[C]Nc1cscn1, 3.880
C-N: C[C]=O + [NH]c1cscn1, 3.643
C-N: CC([NH])=O + [c]1cscn1, 5.005
C-H: [CH2]C(=O)Nc1cscn1 + [H], 4.244
N-H: CC(=O)[N]c1cscn1 + [H], 4.299
C-H: CC(=O)Nc1[c]scn1 + [H], 5.201
C-H: CC(=O)Nc1cs[c]n1 + [H], 4.881

**CC#CNC(=S)NC**

C-C: [CH3] + [C]#CNC(=S)NC, 4.807
C-N: [C]#CC + CNC([NH])=S, 4.892
C-N: CC#C[NH] + CN[C]=S, 3.245
C-N: CC#CN[C]=S + C[NH], 4.208
C-N: CC#CNC([NH])=S + [CH3], 3.584
C-H: [CH2]C#CNC(=S)NC + [H], 3.872
N-H: CC#C[N]C(=S)NC + [H], 3.845
N-H: CC#CNC(=S)[N]C + [H], 4.357
C-H: [CH2]NC(=S)NC#CC + [H], 4.072